Calculated conformers (isolated molecules, atoms numbered as in the SMILES, hydrogens last, machine-learned potential, ±0.4 kJ/mol)

CO/C(COC(F)(F)F)=N\C[SiH3]:

conformer  shape                                                                                        relative energy (kJ/mol)
1          C1-O2-C3-C4 -15°; O2-C3-C4-O5 -65°; C3-C4-O5-C6 173°; C4-O5-C6-F7 -63°; C3-N10-C11-Si12 93°  0.0
2          C1-O2-C3-C4 -2°; O2-C3-C4-O5 -67°; C3-C4-O5-C6 169°; C4-O5-C6-F7 56°; C3-N10-C11-Si12 90°    0.3
3          C1-O2-C3-C4 3°; O2-C3-C4-O5 66°; C3-C4-O5-C6 -168°; C4-O5-C6-F7 -177°; C3-N10-C11-Si12 89°   0.4
4          C1-O2-C3-C4 19°; O2-C3-C4-O5 57°; C3-C4-O5-C6 77°; C4-O5-C6-F7 176°; C3-N10-C11-Si12 -92°    0.8
5          C1-O2-C3-C4 -2°; O2-C3-C4-O5 60°; C3-C4-O5-C6 67°; C4-O5-C6-F7 -70°; C3-N10-C11-Si12 93°     2.5

CSCc1ncsn1:

conformer  shape                               relative energy (kJ/mol)
1          C1-S2-C3-C4 70°; S2-C3-C4-N5 82°    0.0
2          C1-S2-C3-C4 -78°; S2-C3-C4-N5 79°   1.3
3          C1-S2-C3-C4 -177°; S2-C3-C4-N5 80°  9.0

NC(=O)Nc1ccc(N)cc1:

conformer  shape                                                                    relative energy (kJ/mol)
1          H12-N1-C2-O3 157°; N1-C2-N4-C5 8°; C2-N4-C5-C6 119°; C7-C8-N9-H17 -157°  0.0
2          H12-N1-C2-O3 -14°; N1-C2-N4-C5 177°; C2-N4-C5-C6 14°; C7-C8-N9-H17 -27°  2.9